Proton affinities, computed (isolated molecules, 298.15 K, from a machine-learned potential, ±0.02 eV):

OCc1cncc(O)c1

ion formed: atom, proton affinity (eV)
OCc1c[nH+]cc(O)c1: N, 9.827
Oc1cncc(C[OH2+])c1: O, 8.082
OCc1cncc([OH2+])c1: O, 7.585

OCc1cncc(S)c1

OCc1c[nH+]cc(S)c1: N, 9.764
OCc1cncc([SH2+])c1: S, 8.070
[OH2+]Cc1cncc(S)c1: O, 8.018

Oc1cncc(C(F)(F)F)c1

Oc1c[nH+]cc(C(F)(F)F)c1: N, 9.270
[OH2+]c1cncc(C(F)(F)F)c1: O, 7.086

Sc1cncc(-c2ccccc2)c1

Sc1c[nH+]cc(-c2ccccc2)c1: N, 9.761
[SH2+]c1cncc(-c2ccccc2)c1: S, 8.037

Sc1cncc(Cc2ccccc2)c1

Sc1c[nH+]cc(Cc2ccccc2)c1: N, 9.830
[SH2+]c1cncc(Cc2ccccc2)c1: S, 8.124

Sc1cncc(Cl)c1

Sc1c[nH+]cc(Cl)c1: N, 9.365
[SH2+]c1cncc(Cl)c1: S, 7.742